# Vibrations of CC(C)(CO)CC(=O)O, C6H12O3 (computed, isolated molecules, harmonic)

Vibrational wavenumbers, cm⁻¹: 50, 107, 152, 187, 233, 234, 266, 308, 332, 370, 422, 446, 525, 558, 579, 650, 720, 821, 905, 915, 929, 942, 964, 1013, 1047, 1097, 1137, 1185, 1231, 1250, 1288, 1303, 1342, 1398, 1404, 1413, 1427, 1432, 1486, 1494, 1496, 1510, 1513, 1519, 1790, 3022, 3029, 3032, 3072, 3081, 3103, 3107, 3109, 3121, 3132, 3756, 3776
Zero-point energy: 114.0 kcal/mol
Entropy at 298.15 K (vibrations below 60 cm^-1 counted as 60): 404.7 J/(mol K)
Rotational constants (GHz): 2.161, 1.353, 1.035